**Calculated conformers of COCc1ccc(C)cc1 (gas phase, atoms numbered as in the SMILES, hydrogens last, from a machine-learned potential, ±0.1 kcal/mol)**

conformer	shape	relative energy (kcal/mol)
1	C1-O2-C3-C4 -68°; O2-C3-C4-C5 -47°	0.00
2	C1-O2-C3-C4 179°; O2-C3-C4-C5 145°	0.65